# Conformers (computed, isolated molecules, atoms numbered as in the SMILES, hydrogens last, ±0.004 eV)

## ClC/C=C/CCl

| conformer | shape | relative energy (eV) |
| --- | --- | --- |
| 1 | Cl1-C2-C3-C4 118°; C3-C4-C5-Cl6 -118° | 0.000 |
| 2 | Cl1-C2-C3-C4 121°; C3-C4-C5-Cl6 121° | 0.010 |
| 3 | Cl1-C2-C3-C4 113°; C3-C4-C5-Cl6 -3° | 0.032 |
| 4 | Cl1-C2-C3-C4 -1°; C3-C4-C5-Cl6 0° | 0.033 |

## ClC/C=C\CCl

| conformer | shape | relative energy (eV) |
| --- | --- | --- |
| 1 | Cl1-C2-C3-C4 -107°; C3-C4-C5-Cl6 -108° | 0.000 |
| 2 | Cl1-C2-C3-C4 -118°; C3-C4-C5-Cl6 118° | 0.022 |

## CC(=O)/C(O)=C\C(=O)Cc1ccc(C)cc1

| conformer | shape | relative energy (eV) |
| --- | --- | --- |
| 1 | C1-C2-C4-O5 -173°; C2-C4-O5-H20 -2°; C4-C6-C7-O8 43°; C6-C7-C9-C10 80°; C7-C9-C10-C11 82°; hydrogen bond O5-H···O3 1.88 Å | 0.000 |
| 2 | C1-C2-C4-O5 -171°; C2-C4-O5-H20 -3°; C4-C6-C7-O8 36°; C6-C7-C9-C10 73°; C7-C9-C10-C11 -105°; hydrogen bond O5-H···O3 1.88 Å | 0.002 |
| 3 | C1-C2-C4-O5 175°; C2-C4-O5-H20 2°; C4-C6-C7-O8 -21°; C6-C7-C9-C10 72°; C7-C9-C10-C11 65°; hydrogen bond O5-H···O3 1.85 Å | 0.021 |
| 4 | C1-C2-C4-O5 172°; C2-C4-O5-H20 3°; C4-C6-C7-O8 -23°; C6-C7-C9-C10 67°; C7-C9-C10-C11 -114°; hydrogen bond O5-H···O3 1.86 Å | 0.021 |
| 5 | C1-C2-C4-O5 -174°; C2-C4-O5-H20 -2°; C4-C6-C7-O8 25°; C6-C7-C9-C10 170°; C7-C9-C10-C11 -105°; hydrogen bond O5-H···O3 1.86 Å | 0.067 |

## COC(=O)C/C(=N/C[Si](C)(C)C)OC

| conformer | shape | relative energy (eV) |
| --- | --- | --- |
| 1 | C1-O2-C3-O4 0°; O2-C3-C5-C6 -170°; C3-C5-C6-N7 101°; C6-N7-C8-Si9 93°; N7-C8-Si9-C10 57° | 0.000 |
| 2 | C1-O2-C3-O4 -1°; O2-C3-C5-C6 -180°; C3-C5-C6-N7 102°; C6-N7-C8-Si9 91°; N7-C8-Si9-C10 -63° | 0.001 |
| 3 | C1-O2-C3-O4 1°; O2-C3-C5-C6 -28°; C3-C5-C6-N7 113°; C6-N7-C8-Si9 94°; N7-C8-Si9-C10 -64° | 0.017 |
| 4 | C1-O2-C3-O4 0°; O2-C3-C5-C6 -163°; C3-C5-C6-N7 100°; C6-N7-C8-Si9 170°; N7-C8-Si9-C10 -179° | 0.131 |
| 5 | C1-O2-C3-O4 0°; O2-C3-C5-C6 -163°; C3-C5-C6-N7 101°; C6-N7-C8-Si9 173°; N7-C8-Si9-C10 -61° | 0.132 |